# Reaction enthalpies from bond strengths, calculated (gas phase, 298.15 K, bond dissociation enthalpies in kJ/mol, ±2 kJ/mol)

COC(=O)c1ccccc1[N+](=O)[O-] + chloromethane, CCl -> COC(=O)c1cc(C)ccc1[N+](=O)[O-] + hydrogen chloride, Cl: ΔH -44 kJ/mol
  broken: C-H in COC(=O)c1ccccc1[N+](=O)[O-] 476, C-Cl in chloromethane, CCl 350
  formed: C-C in COC(=O)c1cc(C)ccc1[N+](=O)[O-] 439, H-Cl in hydrogen chloride, Cl 431

FC(F)(F)c1cc(Cl)nc(Br)n1 + hydrogen peroxide, OO -> OC(F)(F)F + Oc1cc(Cl)nc(Br)n1: ΔH -334 kJ/mol
  broken: C-C in FC(F)(F)c1cc(Cl)nc(Br)n1 428, O-O in hydrogen peroxide, OO 210
  formed: C-O in OC(F)(F)F 480, C-O in Oc1cc(Cl)nc(Br)n1 492

CCC=CCCl + chlorine, ClCl -> ClCC=CCCl + chloromethane, CCl: ΔH -83 kJ/mol
  broken: C-C in CCC=CCCl 313, Cl-Cl in chlorine, ClCl 242
  formed: C-Cl in ClCC=CCCl 288, C-Cl in chloromethane, CCl 350

FCC=CC1CC1c1ccc(Cl)cc1 + hydrogen bromide, Br -> Clc1ccc(Br)cc1 + FCC=CC1CC1: ΔH 45 kJ/mol
  broken: C-C in FCC=CC1CC1c1ccc(Cl)cc1 476, Br-H in hydrogen bromide, Br 365
  formed: C-Br in Clc1ccc(Br)cc1 344, C-H in FCC=CC1CC1 452